**Calculated enthalpies of homolysis of CSCC=CCF (isolated molecules, 298.15 K, ±1.8 kJ/mol)**

bond: radicals formed | enthalpy of homolysis (kJ/mol)
C-H: CSCC=[C]CF + hydrogen atom, [H] | 462
C-H: CSC[C]=CCF + hydrogen atom, [H] | 454
C-C: [CH]=CCSC + [CH2]F | 430
C-F: [CH2]C=CCSC + fluorine atom, [F] | 406
C-C: [CH2]SC + [CH]=CCF | 398
C-H: [CH2]SCC=CCF + hydrogen atom, [H] | 395
C-H: CSCC=C[CH]F + hydrogen atom, [H] | 354
C-H: CS[CH]C=CCF + hydrogen atom, [H] | 345
C-S: methyl radical, [CH3] + FCC=CC[S] | 314
C-S: C[S] + [CH2]C=CCF | 249